Computed effects of one substituent (isolated molecules, 298.15 K, from a machine-learned potential, ±0.5 kcal/mol)

Bond dissociation enthalpy

substituent: molecule; product; bond dissociation enthalpy (kcal/mol)
vinyl: C=Cc1cccc(-c2ccco2)c1; C=Cc1[c]ccc(-c2ccco2)c1 + [H]; 112.6
aminomethyl: NCc1cccc(-c2ccco2)c1; NCc1[c]ccc(-c2ccco2)c1 + [H]; 112.9
H: c1ccc(-c2ccco2)cc1; [c]1ccc(-c2ccco2)cc1 + [H]; 113.1
4-pyridyl: c1cc(-c2ccncc2)cc(-c2ccco2)c1; [c]1ccc(-c2ccco2)cc1-c1ccncc1 + [H]; 113.1
propynyl: CC#Cc1cccc(-c2ccco2)c1; CC#Cc1[c]ccc(-c2ccco2)c1 + [H]; 114.2
bromo: Brc1cccc(-c2ccco2)c1; Brc1[c]ccc(-c2ccco2)c1 + [H]; 114.5
fluoro: Fc1cccc(-c2ccco2)c1; Fc1[c]ccc(-c2ccco2)c1 + [H]; 115.7

isopropyl: CC(C)CC(O)(O)CCO; CC(C)C[C](O)CCO + [OH]; 97.3
cyano: N#CCC(O)(O)CCO; N#CC[C](O)CCO + [OH]; 99.3
methoxy: COCC(O)(O)CCO; COC[C](O)CCO + [OH]; 99.6
H: CC(O)(O)CCO; C[C](O)CCO + [OH]; 99.8
4-chlorophenyl: OCCC(O)(O)Cc1ccc(Cl)cc1; OCC[C](O)Cc1ccc(Cl)cc1 + [OH]; 100.1
propargyl: C#CCCC(O)(O)CCO; C#CCC[C](O)CCO + [OH]; 100.5

Diels-Alder reaction with ethylene with C=C

substituent: molecule; product; reaction enthalpy (kcal/mol)
acetoxy: CC(=O)ON1C=CC=CC1; CC(=O)ON1CC2C=CC1CC2; -32.0
nitro: O=[N+]([O-])N1C=CC=CC1; O=[N+]([O-])N1CC2C=CC1CC2; -31.7
phenoxy: C1=CCN(Oc2ccccc2)C=C1; C1=CC2CCC1CN2Oc1ccccc1; -31.5
trifluoromethyl: FC(F)(F)N1C=CC=CC1; FC(F)(F)N1CC2C=CC1CC2; -30.9
fluoromethyl: FCN1C=CC=CC1; FCN1CC2C=CC1CC2; -30.3
formyl: O=CN1C=CC=CC1; O=CN1CC2C=CC1CC2; -29.7
propynyl: CC#CN1C=CC=CC1; CC#CN1CC2C=CC1CC2; -28.6
dihydroxyboryl: OB(O)N1C=CC=CC1; OB(O)N1CC2C=CC1CC2; -28.5
amino: NN1C=CC=CC1; NN1CC2C=CC1CC2; -27.8
allyl: C=CCN1C=CC=CC1; C=CCN1CC2C=CC1CC2; -27.6
carboxymethyl: O=C(O)CN1C=CC=CC1; O=C(O)CN1CC2C=CC1CC2; -27.6
H: C1=CCNC=C1; C1=CC2CCC1CN2; -27.5
4-chlorophenyl: Clc1ccc(N2C=CC=CC2)cc1; Clc1ccc(N2CC3C=CC2CC3)cc1; -27.2
cyclobutyl: C1=CCN(C2CCC2)C=C1; C1=CC2CCC1CN2C1CCC1; -27.2
dimethylphosphino: CP(C)N1C=CC=CC1; CP(C)N1CC2C=CC1CC2; -27.0
tert-butyl: CC(C)(C)N1C=CC=CC1; CC(C)(C)N1CC2C=CC1CC2; -27.0
methyl: CN1C=CC=CC1; CN1CC2C=CC1CC2; -26.7
methoxymethyl: COCN1C=CC=CC1; COCN1CC2C=CC1CC2; -26.3
4-methoxyphenyl: COc1ccc(N2C=CC=CC2)cc1; COc1ccc(N2CC3C=CC2CC3)cc1; -26.3
dimethylamino: CN(C)N1C=CC=CC1; CN(C)N1CC2C=CC1CC2; -26.2